## Bonds broken and formed (computed, gas phase, 298.15 K, bond dissociation enthalpies in kJ/mol, ±2 kJ/mol)

CC(C)CCO + C -> CC(C)C(C)CO + [H][H]: ΔH 51.7 kJ/mol
  broken: C-H in CC(C)CCO 415.6, C-H in C 438.0
  formed: C-C in CC(C)C(C)CO 366.5, H-H in [H][H] 435.4

CCc1nc(C)co1 + C -> CC + Cc1coc(C)n1: ΔH 9.2 kJ/mol
  broken: C-C in CCc1nc(C)co1 325.0, C-H in C 438.0
  formed: C-C in CC 376.5, C-H in Cc1coc(C)n1 377.3

COC(=O)C1CC1 + Br -> COC(=O)C1(Br)CC1 + [H][H]: ΔH 73.0 kJ/mol
  broken: C-H in COC(=O)C1CC1 455.2, Br-H in Br 364.7
  formed: C-Br in COC(=O)C1(Br)CC1 311.5, H-H in [H][H] 435.4

N#CCCC(O)C#N + N -> N#CN + N#CCCCO: ΔH 31.2 kJ/mol
  broken: C-C in N#CCCC(O)C#N 471.1, N-H in N 448.6
  formed: C-N in N#CN 489.3, C-H in N#CCCCO 399.2

CCC(=O)CC(C)=O + Cl -> CCC(=O)CCl + CC=O: ΔH 63.4 kJ/mol
  broken: C-C in CCC(=O)CC(C)=O 324.2, Cl-H in Cl 431.1
  formed: C-Cl in CCC(=O)CCl 319.0, C-H in CC=O 372.9

NCc1ccccn1 + ClCl -> NC(Cl)c1ccccn1 + Cl: ΔH -146.7 kJ/mol
  broken: C-H in NCc1ccccn1 336.7, Cl-Cl in ClCl 242.0
  formed: C-Cl in NC(Cl)c1ccccn1 294.3, H-Cl in Cl 431.1